Calculated electron affinities of radicals (isolated molecules, 298.15 K, machine-learned potential, ±0.6 kcal/mol)

radical: anion, electron affinity (kcal/mol)
- [CH2]C(=O)OCC(=O)OCC(F)(F)F: [CH2-]C(=O)OCC(=O)OCC(F)(F)F, 52.2
- CC(=O)O[CH]C(=O)OCC(F)(F)F: CC(=O)O[CH-]C(=O)OCC(F)(F)F, 52.0